Tautomeric equilibria, calculated (isolated molecules, 298.15 K, machine-learned potential, ±0.6 kcal/mol)

tautomer A: tautomer B; ΔH (A to B) (kcal/mol); ΔG (A to B) (kcal/mol)
- CC(=O)NC(NC(=O)c1ccccc1)[N+](=O)[O-]: CC(O)=NC(NC(=O)c1ccccc1)=[N+]([O-])O; 16.8; 18.5
- CC(=O)NC(NC(=O)c1ccccc1)[N+](=O)[O-]: CC(=O)NC(N=C(O)c1ccccc1)=[N+]([O-])O; 15.4; 16.8
- CC(=O)NC(NC(=O)c1ccccc1)[N+](=O)[O-]: CC(=O)NC(NC(=O)c1ccccc1)=[N+]([O-])O; 10.6; 11.6
- CC(=O)NC(NC(=O)c1ccccc1)[N+](=O)[O-]: C=C(O)NC(NC(=O)c1ccccc1)=[N+]([O-])O; 37.0; 37.8
- NCCC(=O)OC(=O)CCF: NCC=C(O)OC(=O)CCF; 14.0; 14.9
- NCCC(=O)OC(=O)CCF: NCCC(=O)OC(O)=CCF; 17.2; 17.7
- NCCC(=O)OC(=O)CCF: NCC=C(O)OC(O)=CCF; 37.8; 38.9
- CC(C)(CC(F)(F)F)C(N)=O: CC(C)(CC(F)(F)F)C(=N)O; 11.8; 12.2
- CC(=O)CC(=O)C=CC[N+](=O)[O-]: C=C(O)CC(=O)CC=C[N+](=O)[O-]; 12.2; 13.0
- CC(=O)CC(=O)C=CC[N+](=O)[O-]: CC(=O)C=C(O)CC=C=[N+]([O-])O; 35.8; 35.8
- CC(=O)CC(=O)C=CC[N+](=O)[O-]: C=C(O)C=C(O)C=CC[N+](=O)[O-]; 12.1; 13.0
- CC(=O)CC(=O)C=CC[N+](=O)[O-]: CC(O)=CC(O)=CC=C=[N+]([O-])O; 50.7; 50.2
- CS(=O)(=O)C(N)C(=O)OC[N+](=O)[O-]: CS(=O)(=O)C(N)C(=O)OC=[N+]([O-])O; 17.9; 17.1
- CS(=O)(=O)C(N)C(=O)OC[N+](=O)[O-]: CS(=O)(=O)C(N)=C(O)OC=[N+]([O-])O; 33.4; 32.9
- CS(=O)(=O)C(N)C(=O)OC[N+](=O)[O-]: CS(=O)(=O)C(=N)C(O)OC=[N+]([O-])O; 33.8; 33.9
- CS(=O)(=O)C(N)C(=O)OC[N+](=O)[O-]: CS(=O)(=O)C(=N)C(O)OC[N+](=O)[O-]; 19.8; 20.1
- O=CC1CCC(C2CC2)CC1c1ccccc1: OC=C1CCC(C2CC2)CC1c1ccccc1; 8.5; 8.5
- CC(=O)OCSCc1ccccc1: C=C(O)OCSCc1ccccc1; 26.2; 26.1
- CC#CC(C(=O)O)C(=O)O: CC#CC(C(=O)O)=C(O)O; -1.8; -0.9
- CS(=O)(=O)c1cccc(C(=O)C[N+](=O)[O-])c1: CS(=O)(=O)c1cccc(C(O)=C[N+](=O)[O-])c1; -0.3; 0.5
- CS(=O)(=O)c1cccc(C(=O)C[N+](=O)[O-])c1: CS(=O)(=O)c1cccc(C(=O)C=[N+]([O-])O)c1; 2.9; 3.9
- CS(=O)(=O)c1cccc(C(=O)C[N+](=O)[O-])c1: CS(=O)(=O)c1cccc(C(O)=C=[N+]([O-])O)c1; 44.0; 43.5
- CSc1cc(OC(C)=O)cc(C(=O)O)c1: C=C(O)Oc1cc(SC)cc(C(=O)O)c1; 24.4; 24.9
- COC(=O)c1ccc(C2CC2)cn1: COC(=O)C1C=CC(=C2CC2)C=N1; 36.8; 36.6
- COC(=O)c1ccc(C2CC2)cn1: COC(O)=c1ccc(=C2CC2)cn1; 42.5; 42.3
- COC(=O)CC(=O)c1cccc(OC(C)=O)c1: C=C(O)Oc1cccc(C(=O)CC(=O)OC)c1; 22.8; 24.6
- COC(=O)CC(=O)c1cccc(OC(C)=O)c1: COC(=O)C=C(O)c1cccc(OC(C)=O)c1; -2.3; -1.5
- COC(=O)CC(=O)c1cccc(OC(C)=O)c1: C=C(O)Oc1cccc(C(O)=CC(=O)OC)c1; 23.1; 24.4